Computed reaction enthalpies from bond strengths (isolated molecules, 298.15 K, bond dissociation enthalpies in kcal/mol, ±0.5 kcal/mol)

CCC1CCCNC1 + N → CN + CC1CCCNC1
Broken: C-C in CCC1CCCNC1 89.3, N-H in N 107.2
Formed: C-N in CN 84.2, C-H in CC1CCCNC1 101.3
ΔH = 196.5 - 185.5 = 11.0 kcal/mol